Vibrations (calculated, isolated molecules, harmonic):

CN(C)[C@@]1(F)NCC[C@@H]([N+](=O)[O-])[C@H]1F, C7H13F2N3O2:

Vibrational wavenumbers, cm⁻¹: 44, 74, 86, 119, 140, 201, 213, 223, 241, 252, 288, 304, 340, 374, 387, 414, 484, 499, 525, 556, 571, 610, 706, 742, 778, 870, 880, 920, 955, 963, 970, 1019, 1033, 1080, 1120, 1129, 1134, 1153, 1180, 1195, 1218, 1247, 1270, 1306, 1328, 1344, 1354, 1370, 1377, 1400, 1415, 1419, 1446, 1471, 1494, 1500, 1507, 1513, 1516, 1524, 1536, 1616, 2981, 3006, 3013, 3086, 3093, 3097, 3101, 3110, 3132, 3144, 3161, 3171, 3554
Zero-point energy: 5.988 eV
Entropy at 298.15 K (vibrations below 60 cm^-1 counted as 60): 477.5 J/(mol K)
Rotational constants (GHz): 1.153, 0.526, 0.465

CN(C)[C@@]1(F)NCC[C@H]([N+](=O)[O-])[C@H]1F, C7H13F2N3O2:

Vibrational wavenumbers, cm⁻¹: 64, 73, 83, 117, 171, 179, 215, 241, 248, 279, 289, 310, 358, 369, 396, 436, 462, 495, 504, 558, 592, 627, 669, 752, 781, 821, 885, 912, 949, 970, 976, 1024, 1078, 1081, 1108, 1122, 1133, 1142, 1161, 1192, 1222, 1248, 1261, 1317, 1338, 1344, 1366, 1377, 1388, 1399, 1412, 1428, 1447, 1470, 1472, 1500, 1509, 1513, 1517, 1528, 1537, 1616, 2978, 3011, 3049, 3069, 3092, 3096, 3099, 3111, 3134, 3135, 3160, 3170, 3544
Zero-point energy: 5.993 eV
Entropy at 298.15 K (vibrations below 60 cm^-1 counted as 60): 473.8 J/(mol K)
Rotational constants (GHz): 1.139, 0.577, 0.527

CN(C)[C@@]1(F)OCCS1, C5H10FNOS:

Vibrational wavenumbers, cm⁻¹: 77, 91, 186, 213, 229, 245, 296, 351, 382, 434, 446, 532, 548, 605, 666, 727, 888, 944, 964, 993, 1046, 1068, 1078, 1105, 1131, 1189, 1192, 1195, 1253, 1272, 1315, 1353, 1398, 1441, 1473, 1487, 1496, 1507, 1512, 1517, 1528, 2972, 2986, 3059, 3075, 3106, 3106, 3134, 3144, 3165, 3166
Zero-point energy: 4.233 eV
Entropy at 298.15 K (vibrations below 60 cm^-1 counted as 60): 394.3 J/(mol K)
Rotational constants (GHz): 2.163, 1.188, 1.173